Calculated bond strengths of NCCC(N)=O (gas phase, 298.15 K, machine-learned potential, ±0.018 eV)

| bond | radicals formed | bond dissociation enthalpy (eV) |
| --- | --- | --- |
| N-H | [NH]C(=O)CCN + [H] | 4.901 |
| N-H | [NH]CCC(N)=O + [H] | 4.354 |
| C-N | NCC[C]=O + [NH2] | 4.333 |
| C-H | NC[CH]C(N)=O + [H] | 4.163 |
| C-H | N[CH]CC(N)=O + [H] | 4.005 |
| C-C | [CH2]CN + N[C]=O | 3.897 |
| C-N | [NH2] + [CH2]CC(N)=O | 3.816 |
| C-C | [CH2]N + [CH2]C(N)=O | 3.531 |